Computed reaction enthalpies from bond strengths (isolated molecules, 298.15 K, bond dissociation enthalpies in kJ/mol, machine-learned potential, ±3 kJ/mol)

CC(C)C1CN(CN)CCO1 + C → CC(C)C + NCN1CCOCC1; broken C-C in CC(C)C1CN(CN)CCO1 364.0, C-H in C 438.0; formed C-C in CC(C)C 369.2, C-H in NCN1CCOCC1 405.9; ΔH 802.0 - 775.1 = 26.9 kJ/mol

CN(C)c1cccc(C(=O)OCC(N)=O)c1 + CCl → CCOC(=O)c1cccc(N(C)C)c1 + NC(=O)Cl; broken C-C in CN(C)c1cccc(C(=O)OCC(N)=O)c1 357.9, C-Cl in CCl 349.7; formed C-C in CCOC(=O)c1cccc(N(C)C)c1 376.1, C-Cl in NC(=O)Cl 353.2; ΔH 707.6 - 729.3 = -21.7 kJ/mol